## Enthalpies of isomers, computed (isolated molecules, 298.15 K)

### C8H10O3 (±0.5 kcal/mol)

isomer	ΔH relative to the lowest isomer listed (kcal/mol)
C=C(C)/C=C/C(=O)CC(=O)O	0.0
C=CC/C=C/C(=O)CC(=O)O	7.4
CC(=O)/C=C/C(=O)CC(C)=O	7.7
C=CCCC(=O)/C=C/C(=O)O	7.7
C=C/C=C/C(=O)COC(C)=O	11.4
C=C/C=C/C(=O)CC(=O)OC	13.6
CC(=O)CC=C=CCC(=O)O	16.4
CC(=O)CC=C=COC(C)=O	28.1

### C11H15N (±0.5 kcal/mol)

isomer	ΔH relative to the lowest isomer listed (kcal/mol)
C=Cc1cc(CC)cc(CC)n1	0.0
C=Cc1ccnc(C(C)(C)C)c1	1.9
C=Cc1cc(C(C)(C)C)ccn1	2.2
CC(C)c1ccnc(C2CC2)c1	9.1
CC(C)c1cc(C2CC2)ccn1	9.9

### C16H25N3O (±0.3 kcal/mol)

isomer	ΔH relative to the lowest isomer listed (kcal/mol)
C#C[C@H]1CCC[C@H]2CC[C@H](/C=N/O)N[C@]23CNCC[C@H]13	0.0
C#C[C@H]1CCC[C@H]2CC[C@H](/C=N/O)N[C@@]23CNCC[C@H]13	0.2
C#C[C@H]1CCC[C@H]2CC[C@H](/C=N\O)N[C@]23CNCC[C@H]13	3.3
C#C[C@H]1CCC[C@H]2CC[C@H](/C=N\O)N[C@]23CNCC[C@@H]13	4.6

### C6H8F2O (±0.19 kcal/mol)

isomer	ΔH relative to the lowest isomer listed (kcal/mol)
C=CCO/C=C/C(F)F	0.0
C=CCO/C=C\C(F)F	1.1

### C11H15NOS (±0.6 kcal/mol)

isomer	ΔH relative to the lowest isomer listed (kcal/mol)
CSCNC(=O)Cc1ccc(C)cc1	0.0
CC[C@H](S)C(=O)NCc1ccccc1	0.8
C[C@]1(Oc2ccccc2)CNCSC1	22.1
C=C[C@H](O/C=C/N(C)C)c1cccs1	67.8

### C5H9NO2S (±0.4 kcal/mol)

isomer	ΔH relative to the lowest isomer listed (kcal/mol)
C[S@](=O)[C@@H]1C[C@H]1C(N)=O	0.0
NCC1=CCCS1(=O)=O	1.0
CS[N@]1C[C@H]1CC(=O)O	3.1
CC(=O)[C@H]1C[N@]1[S@@](C)=O	21.4
CS(=O)(=O)C1=C[C@H](N)C1	26.4
O=[N+]([O-])[C@H]1CC[C@H](S)C1	37.8
O=[N+]([O-])[C@H]1CCC[C@@H]1S	38.4
CS(=O)(=O)[C@H]1C=C1CN	42.7

### C4H10O5S (±0.5 kcal/mol)

isomer	ΔH relative to the lowest isomer listed (kcal/mol)
C[C@H](CCO)OS(=O)(=O)O	0.0
COS(=O)(=O)OCCCO	16.7
COCCOS(=O)(=O)OC	28.7

### C16H25N2O2P (±0.3 kcal/mol)

isomer	ΔH relative to the lowest isomer listed (kcal/mol)
CC(=O)[C@H]1CCCC[C@@H](COc2ccncc2P(C)C)N1	0.0
CC(=O)[C@H]1CCCC[C@H](COc2ccncc2P(C)C)N1	0.6